## Enthalpies of homolysis, computed (gas phase, 298.15 K, ±2 kJ/mol)

### C=CC(SC=CB(O)O)c1ccc(Cl)cc1

bond: radicals formed | enthalpy of homolysis (kJ/mol)
C-C: vinyl radical, [CH]=C + OB(O)C=CS[CH]c1ccc(Cl)cc1 | 349
C-S: C=C[CH]c1ccc(Cl)cc1 + OB(O)C=C[S] | 188
C-S: C=CC([S])c1ccc(Cl)cc1 + [CH]=CB(O)O | 361
C-B: [CH]=CSC(C=C)c1ccc(Cl)cc1 + O[B]O | 492
B-O: C=CC(SC=C[B]O)c1ccc(Cl)cc1 + hydroxyl radical, [OH] | 623
C-C: C=C[CH]SC=CB(O)O + Clc1cc[c]cc1 | 354
C-Cl: C=CC(SC=CB(O)O)c1cc[c]cc1 + chlorine atom, [Cl] | 408
C-H: [CH]=CC(SC=CB(O)O)c1ccc(Cl)cc1 + hydrogen atom, [H] | 468
C-H: C=[C]C(SC=CB(O)O)c1ccc(Cl)cc1 + hydrogen atom, [H] | 450
C-H: C=C[C](SC=CB(O)O)c1ccc(Cl)cc1 + hydrogen atom, [H] | 320
C-H: C=CC(S[C]=CB(O)O)c1ccc(Cl)cc1 + hydrogen atom, [H] | 424
C-H: C=CC(SC=[C]B(O)O)c1ccc(Cl)cc1 + hydrogen atom, [H] | 438
O-H: C=CC(SC=CB([O])O)c1ccc(Cl)cc1 + hydrogen atom, [H] | 457
C-H: C=CC(SC=CB(O)O)c1[c]cc(Cl)cc1 + hydrogen atom, [H] | 473
C-H: C=CC(SC=CB(O)O)c1c[c]c(Cl)cc1 + hydrogen atom, [H] | 479

### CCC=CC(C=O)C(N)=O

C-C: methyl radical, [CH3] + [CH2]C=CC(C=O)C(N)=O | 313
C-C: ethyl radical, [CH2]C + [CH]=CC(C=O)C(N)=O | 418
C-C: [CH]=CCC + NC(=O)[CH]C=O | 375
C-C: CCC=C[CH]C(N)=O + formyl radical, [CH]=O | 266
C-C: CCC=C[CH]C=O + N[C]=O | 272
C-N: CCC=CC([C]=O)C=O + amino radical, [NH2] | 419
C-H: [CH2]CC=CC(C=O)C(N)=O + hydrogen atom, [H] | 425
C-H: C[CH]C=CC(C=O)C(N)=O + hydrogen atom, [H] | 349
C-H: CC[C]=CC(C=O)C(N)=O + hydrogen atom, [H] | 452
C-H: CCC=[C]C(C=O)C(N)=O + hydrogen atom, [H] | 458
C-H: CCC=C[C](C=O)C(N)=O + hydrogen atom, [H] | 329
C-H: CCC=CC([C]=O)C(N)=O + hydrogen atom, [H] | 376
N-H: CCC=CC(C=O)C([NH])=O + hydrogen atom, [H] | 477

### Cc1ccc(CC(=O)SCCN)cc1

C-C: methyl radical, [CH3] + NCCSC(=O)Cc1cc[c]cc1 | 433
C-C: Cc1cc[c]cc1 + [CH2]C(=O)SCCN | 410
C-C: [CH2]c1ccc(C)cc1 + NCCS[C]=O | 295
C-S: Cc1ccc(C[C]=O)cc1 + NCC[S] | 320
C-S: Cc1ccc(CC(=O)[S])cc1 + [CH2]CN | 325
C-C: [CH2]SC(=O)Cc1ccc(C)cc1 + [CH2]N | 326
C-N: [CH2]CSC(=O)Cc1ccc(C)cc1 + amino radical, [NH2] | 359
C-H: [CH2]c1ccc(CC(=O)SCCN)cc1 + hydrogen atom, [H] | 374
C-H: Cc1[c]cc(CC(=O)SCCN)cc1 + hydrogen atom, [H] | 471
C-H: Cc1c[c]c(CC(=O)SCCN)cc1 + hydrogen atom, [H] | 472
C-H: Cc1ccc([CH]C(=O)SCCN)cc1 + hydrogen atom, [H] | 347
C-H: Cc1ccc(CC(=O)S[CH]CN)cc1 + hydrogen atom, [H] | 401
C-H: Cc1ccc(CC(=O)SC[CH]N)cc1 + hydrogen atom, [H] | 373
N-H: Cc1ccc(CC(=O)SCC[NH])cc1 + hydrogen atom, [H] | 421